Reaction thermochemistry, calculated (isolated molecules, 298.15 K, ±0.5 kcal/mol)

reaction	type	ΔH (kcal/mol)	Gibbs energy of reaction (kcal/mol)
CC(C)(C)C1CC1c1ccco1 + [H][H] = CC(Cc1ccco1)C(C)(C)C	opening of the three-membered ring with hydrogen	-32.7	-24.6
CC(C)C1CC1Cl + O = CC(C)C1CC1O + Cl	exchange of chlorine for hydroxyl	5.0	5.6
CC(C)C1CC1N + ClCl = CC(C)(Cl)C1CC1N + Cl	chlorination of a saturated carbon	-32.6	-31.6
CC(C)C1CC1O + [H][H] = CC(C)CC(C)O	opening of the three-membered ring with hydrogen	-38.3	-30.3